# Tautomers, computed (isolated molecules, 298.15 K, ±3 kJ/mol)

tautomer A: tautomer B, ΔH (A to B) (kJ/mol), ΔG (A to B) (kJ/mol), B at equilibrium (%)
C=C(O)ON=C[N+](=O)[O-]: CC(=O)ON=C[N+](=O)[O-], -91.9, -93.0, >99
C=C(O)ON=C=[N+]([O-])O: CC(=O)ON=C[N+](=O)[O-], -258.4, -256.2, >99
CC(=O)ON=C=[N+]([O-])O: CC(=O)ON=C[N+](=O)[O-], -155.3, -150.0, >99
C=C(O)Nc1ccc2[nH]c(N)nc2c1: CC(=O)Nc1ccc2nc(N)[nH]c2c1, -105.5, -108.4, >99
C=C(O)Nc1ccc2[nH]c(=N)[nH]c2c1: CC(=O)Nc1ccc2nc(N)[nH]c2c1, -132.4, -132.7, >99
CC(=O)Nc1ccc2[nH]c(=N)[nH]c2c1: CC(=O)Nc1ccc2nc(N)[nH]c2c1, -29.2, -27.4, >99
C=C(O)Nc1ccc2nc(N)[nH]c2c1: CC(=O)Nc1ccc2nc(N)[nH]c2c1, -105.1, -107.5, >99
C=C(O)OCNc1cccc(C2CC2)c1: CC(=O)OCNc1cccc(C2CC2)c1, -111.7, -113.9, >99
CC(C)N=C(O)O: CC(C)NC(=O)O, -82.9, -84.0, >99